Calculated positions (Å) and forces (eV/Å, ±0.009), distorted molecules. Atoms in the order of the SMILES, hydrogens last

CC(=O)CCCF

Energy above the relaxed shape: 1.881 eV

atom x y z Fx Fy Fz
C1 2.251 -0.956 0.137 1.783 -2.126 -1.498
C2 0.997 -0.408 0.399 0.082 10.092 8.409
O3 1.038 0.702 1.338 -0.171 -5.434 -4.633
C4 -0.297 -0.716 -0.046 -1.580 -1.774 -1.695
C5 -1.487 0.181 0.251 0.332 0.320 0.256
C6 -1.412 1.501 -0.478 0.028 0.080 0.047
F7 -1.390 1.272 -1.854 -0.005 -0.033 -0.045
H8 3.118 -0.522 0.625 -0.514 0.263 0.155
H9 2.367 -0.901 -0.945 0.424 -0.311 -0.218
H10 2.168 -2.011 0.398 0.411 -0.336 -0.194
H11 -0.160 -0.838 -1.122 -0.543 -0.289 -0.334
H12 -0.463 -1.722 0.348 -0.372 -0.258 -0.202
H13 -2.408 -0.326 -0.033 0.090 -0.105 -0.062
H14 -1.534 0.391 1.319 0.036 -0.004 -0.014
H15 -2.285 2.118 -0.268 0.001 -0.040 0.004
H16 -0.508 2.048 -0.223 -0.001 -0.045 0.025

Bond to hydrogen, length, relaxed length, force on H away from its neighbour:
C1–H8 1.085 1.085 -0.236
C1–H9 1.090 1.090 0.246
C1–H10 1.090 1.090 0.247
C4–H11 1.092 1.092 0.293
C4–H12 1.093 1.093 0.221
C5–H13 1.089 1.089 -0.011
C5–H14 1.089 1.089 -0.016
C6–H15 1.089 1.089 -0.023
C6–H16 1.087 1.087 -0.018

N#Cc1ccc(CO/C=C\C2CC2)cc1

Energy above the relaxed shape: 3.596 eV

atom x y z Fx Fy Fz
N1 1.449 5.805 0.050 0.774 0.538 0.879
C2 1.087 4.764 -0.308 1.441 6.008 1.302
C3 0.499 3.823 -0.941 4.780 -10.408 6.241
C4 1.105 2.320 -0.127 -1.216 1.366 -1.519
C5 0.663 1.076 -0.556 1.033 1.738 1.064
C6 -0.246 0.976 -1.606 -1.124 0.770 -1.326
C7 -0.715 -0.371 -2.100 -0.012 0.016 -0.046
O8 -0.496 -1.410 -1.170 0.001 -0.001 0.037
C9 -1.344 -1.373 -0.093 -0.001 -0.009 -0.005
C10 -1.014 -1.920 1.076 0.064 -0.022 -0.017
C11 0.282 -2.555 1.367 -0.062 0.031 0.006
C12 0.324 -3.737 2.303 0.038 -0.031 -0.006
C13 0.864 -2.415 2.754 0.027 -0.004 0.005
C14 -0.710 2.136 -2.224 0.223 -1.969 0.422
C15 -0.271 3.384 -1.809 -5.000 1.746 -5.959
H16 1.805 2.402 0.692 0.031 0.255 0.010
H17 1.015 0.178 -0.068 0.052 0.002 0.066
H18 -0.162 -0.653 -2.995 0.016 0.002 0.016
H19 -1.777 -0.315 -2.363 0.020 -0.006 -0.008
H20 -2.304 -0.904 -0.270 -0.011 0.006 -0.003
H21 -1.759 -1.896 1.859 -0.020 0.004 0.025
H22 0.983 -2.569 0.547 0.022 -0.001 -0.020
H23 1.026 -4.525 2.080 -0.017 0.018 0.007
H24 -0.615 -4.066 2.720 -0.021 -0.001 0.009
H25 1.935 -2.305 2.840 -0.020 0.001 -0.004
H26 0.288 -1.853 3.474 -0.003 0.004 -0.005
H27 -1.424 2.065 -3.034 0.070 0.099 0.085
H28 -0.631 4.283 -2.286 -1.089 -0.153 -1.256

Bond to hydrogen, length, relaxed length, force on H away from its neighbour:
C4–H16 1.081 1.081 0.047
C5–H17 1.081 1.081 0.045
C7–H18 1.089 1.089 -0.006
C7–H19 1.096 1.096 -0.018
C9–H20 1.083 1.083 0.013
C10–H21 1.081 1.081 0.032
C11–H22 1.079 1.079 0.030
C12–H23 1.079 1.079 -0.026
C12–H24 1.079 1.079 0.022
C13–H25 1.080 1.080 -0.020
C13–H26 1.080 1.080 0.000
C14–H27 1.082 1.082 -0.116
C15–H28 1.080 1.080 0.791

C=C[C@H](OC(=O)CP(C)C)P(C)C

Energy above the relaxed shape: 7.156 eV

atom x y z Fx Fy Fz
C1 0.437 -2.637 -0.187 2.232 1.230 -1.333
C2 1.403 -1.962 -0.919 -1.115 -2.278 -0.719
C3 1.403 -0.557 -1.460 -7.939 -4.575 0.531
O4 0.358 0.051 -0.693 0.494 1.913 0.548
C5 0.852 0.754 0.491 -30.182 -0.260 -10.519
O6 1.801 0.755 0.826 28.312 0.258 9.843
C7 -0.452 1.353 1.131 6.031 -2.243 4.655
P8 -1.221 0.079 2.243 0.629 -0.027 0.327
C9 0.103 -0.081 3.500 -7.094 -17.734 -5.602
C10 -2.166 1.244 3.218 -4.023 -0.031 1.748
P11 1.020 -0.476 -3.263 1.881 0.904 0.465
C12 -0.691 -0.900 -3.263 -4.353 0.835 -0.847
C13 0.968 1.407 -3.208 0.071 0.735 -2.995
H14 -0.395 -2.217 0.315 -0.533 0.853 0.124
H15 0.523 -3.689 -0.030 0.396 -0.519 -0.062
H16 2.156 -2.557 -1.455 -0.129 -0.176 0.633
H17 2.245 -0.206 -1.238 7.011 3.505 1.358
H18 -1.166 1.618 0.561 -4.609 1.918 -4.639
H19 -0.160 2.164 1.806 0.094 0.058 -0.287
H20 0.511 0.575 3.838 7.587 14.035 7.208
H21 -0.166 -0.960 4.303 -0.178 2.655 -1.341
H22 0.918 -0.745 3.134 -0.241 0.594 -0.758
H23 -3.085 1.702 2.737 1.361 -0.190 -0.260
H24 -2.812 0.620 3.973 1.630 0.839 -0.793
H25 -1.644 2.035 3.774 0.075 -0.353 -0.263
H26 -1.251 -0.178 -2.611 0.516 -0.486 -0.325
H27 -1.149 -0.654 -4.310 1.039 -0.536 1.539
H28 -1.162 -1.884 -2.976 1.437 0.670 -0.339
H29 0.670 1.693 -4.327 0.558 -0.309 2.278
H30 0.232 1.892 -2.539 0.484 -0.541 -0.188
H31 2.020 1.838 -3.079 -1.443 -0.743 0.013

Bond to hydrogen, length, relaxed length, force on H away from its neighbour:
C1–H14 1.059 1.082 0.816
C1–H15 1.067 1.079 0.534
C2–H16 1.099 1.083 -0.302
C3–H17 0.939 1.092 7.919
C7–H18 0.951 1.089 6.773
C7–H19 1.095 1.089 -0.109
C9–H20 0.843 1.090 17.479
C9–H21 1.221 1.090 -2.755
C9–H22 1.113 1.089 -0.282
C10–H23 1.134 1.090 -1.070
C10–H24 1.173 1.089 -1.854
C10–H25 1.099 1.091 -0.352
C12–H26 1.122 1.089 -0.759
C12–H27 1.169 1.089 -1.898
C12–H28 1.128 1.088 -1.271
C13–H29 1.193 1.090 -2.351
C13–H30 1.107 1.089 -0.673
C13–H31 1.144 1.089 -1.605

O=C(O)C/N=C\C=C\c1ccc(F)cc1

Energy above the relaxed shape: 5.539 eV

atom x y z Fx Fy Fz
O1 -3.310 2.263 -3.959 0.047 -1.477 -4.735
C2 -3.040 2.482 -2.871 -2.483 2.823 6.035
O3 -3.821 3.502 -2.198 1.660 -1.342 -0.060
C4 -2.134 1.768 -1.881 2.903 -1.501 -6.623
N5 -2.117 2.323 -0.679 0.607 0.333 6.126
C6 -1.395 1.784 0.287 1.007 -3.839 -11.775
C7 -0.403 0.677 0.071 -2.281 1.437 4.984
C8 0.142 0.179 1.280 1.480 -4.881 -13.055
C9 1.190 -0.887 1.187 -0.229 -1.783 0.525
C10 1.817 -1.198 2.453 1.664 -5.216 -10.497
C11 2.762 -2.173 2.343 2.691 -4.086 3.032
C12 3.081 -3.045 1.158 -2.402 4.284 4.362
F13 3.986 -3.920 1.367 1.521 -1.777 -0.351
C14 2.387 -2.781 0.032 0.486 0.710 1.204
C15 1.518 -1.731 0.057 -2.128 3.267 1.192
H16 -3.508 3.463 -1.261 -0.214 0.183 -0.758
H17 -1.085 1.961 -2.463 -1.756 -0.714 1.227
H18 -2.321 0.665 -2.007 0.075 0.900 0.387
H19 -1.458 2.115 1.126 -0.824 4.259 9.742
H20 -0.591 0.181 -0.832 0.930 -1.039 -1.030
H21 0.242 0.535 2.115 -0.278 4.843 8.673
H22 1.636 -0.647 3.162 -1.621 5.141 7.818
H23 3.289 -2.596 3.424 -1.239 1.374 -3.303
H24 2.666 -3.176 -0.855 0.469 -1.575 -2.660
H25 1.055 -1.389 -0.850 -0.087 -0.324 -0.461

Bond to hydrogen, length, relaxed length, force on H away from its neighbour:
O3–H16 0.989 0.975 -0.793
C4–H17 1.215 1.091 -2.217
C4–H18 1.126 1.091 -0.938
C6–H19 0.904 1.089 10.657
C7–H20 1.047 1.081 1.213
C8–H21 0.913 1.086 9.788
C10–H22 0.916 1.080 9.464
C11–H23 1.275 1.079 -3.769
C14–H24 1.010 1.079 3.081
C15–H25 1.074 1.080 0.324

CN(/C=C/c1ccc(C(F)(F)F)cc1)CF

Energy above the relaxed shape: 0.233 eV

atom x y z Fx Fy Fz
C1 -0.738 2.742 -2.613 0.032 -0.095 0.009
N2 -0.775 1.307 -2.805 -0.336 0.085 0.642
C3 -0.440 0.493 -1.738 -0.061 0.126 -0.139
C4 -0.230 0.899 -0.474 0.024 -0.014 0.074
C5 0.051 0.000 0.645 -0.003 0.041 -0.006
C6 -0.088 0.486 1.952 0.002 0.011 0.012
C7 0.154 -0.322 3.051 0.006 -0.007 -0.007
C8 0.548 -1.643 2.865 -0.005 -0.011 -0.021
C9 0.832 -2.493 4.062 -0.002 -0.008 0.006
F10 0.938 -3.789 3.752 0.000 0.007 0.002
F11 -0.132 -2.384 4.988 0.016 0.000 -0.005
F12 1.978 -2.141 4.666 -0.008 -0.002 0.000
C13 0.708 -2.143 1.577 -0.013 0.008 0.025
C14 0.465 -1.327 0.482 0.008 -0.020 -0.015
C15 -0.543 0.816 -4.100 -3.282 -0.451 0.464
F16 0.691 0.933 -4.457 4.508 0.449 -1.235
H17 -1.439 3.027 -1.830 0.001 0.018 0.004
H18 0.261 3.086 -2.333 -0.005 0.027 0.010
H19 -1.031 3.227 -3.539 -0.015 0.013 -0.020
H20 -0.394 -0.557 -1.996 -0.001 -0.027 -0.004
H21 -0.300 1.950 -0.229 -0.007 0.005 0.002
H22 -0.400 1.511 2.102 0.003 -0.015 -0.007
H23 0.033 0.070 4.051 -0.002 0.003 0.004
H24 1.026 -3.165 1.431 0.000 0.006 0.001
H25 0.620 -1.729 -0.510 0.000 0.000 0.007
H26 -1.122 1.382 -4.827 -0.442 -0.034 0.087
H27 -0.780 -0.244 -4.145 -0.419 -0.110 0.108

Bond to hydrogen, length, relaxed length, force on H away from its neighbour:
C1–H17 1.089 1.089 0.007
C1–H18 1.093 1.093 0.006
C1–H19 1.086 1.086 0.027
C3–H20 1.082 1.082 0.027
C4–H21 1.081 1.081 0.006
C6–H22 1.082 1.082 -0.016
C7–H23 1.081 1.081 0.005
C13–H24 1.080 1.080 -0.006
C14–H25 1.082 1.082 -0.006
C15–H26 1.088 1.088 0.159
C15–H27 1.087 1.087 0.194

FC(F)(F)NC(=S)NOc1ccccc1

Energy above the relaxed shape: 1.527 eV

atom x y z Fx Fy Fz
F1 -0.692 1.384 -4.624 3.259 -2.035 3.424
C2 0.390 0.724 -3.454 -0.991 0.445 -0.891
F3 1.554 1.339 -3.587 -1.393 0.023 -0.640
F4 0.564 -0.568 -3.740 -0.650 1.213 -0.468
N5 -0.107 0.785 -2.134 0.004 0.097 -1.430
C6 -0.431 1.930 -1.476 -0.142 0.613 0.137
S7 -0.311 3.466 -2.029 0.020 -0.205 0.029
N8 -0.829 1.698 -0.172 0.030 -0.082 -0.028
O9 -1.330 0.413 0.096 -0.019 0.006 -0.052
C10 -0.553 -0.291 1.014 0.025 -0.045 0.055
C11 -1.099 -1.507 1.409 0.023 0.006 0.004
C12 -0.391 -2.303 2.298 0.018 0.024 -0.008
C13 0.845 -1.887 2.785 -0.022 -0.007 -0.005
C14 1.369 -0.669 2.376 0.001 0.012 -0.002
C15 0.675 0.145 1.483 -0.014 -0.017 -0.011
H16 -0.371 -0.095 -1.719 -0.151 -0.067 -0.118
H17 -1.461 2.402 0.182 0.010 0.018 -0.002
H18 -2.062 -1.808 1.023 -0.011 0.001 -0.001
H19 -0.809 -3.249 2.612 -0.007 -0.008 0.002
H20 1.393 -2.510 3.478 0.004 0.001 0.002
H21 2.328 -0.339 2.750 -0.001 0.001 -0.002
H22 1.078 1.093 1.162 0.008 0.008 0.006

Bond to hydrogen, length, relaxed length, force on H away from its neighbour:
N5–H16 1.008 1.008 0.049
N8–H17 1.010 1.010 0.006
C11–H18 1.080 1.080 0.010
C12–H19 1.081 1.081 0.010
C13–H20 1.081 1.081 0.003
C14–H21 1.081 1.081 -0.001
C15–H22 1.079 1.079 0.008

COc1ccc(C=[N+]=[N-])o1

Energy above the relaxed shape: 2.946 eV

atom x y z Fx Fy Fz
C1 -0.778 1.809 2.107 -1.683 5.064 5.265
O2 0.082 0.728 1.847 0.091 3.234 5.779
C3 -0.227 0.484 0.703 1.551 -5.915 -11.396
C4 -0.999 0.745 -0.385 0.827 -1.613 -1.059
C5 -0.666 -0.159 -1.579 2.739 -0.858 4.750
C6 0.408 -0.967 -0.998 -2.556 0.631 -6.042
C7 1.264 -2.014 -1.680 -0.798 0.897 1.991
N8 2.138 -2.693 -0.956 -0.557 1.511 -0.958
N9 3.027 -3.075 -0.371 0.358 -0.739 0.599
O10 0.731 -0.527 0.137 0.719 0.946 5.421
H11 -1.875 1.606 2.164 0.889 -0.786 -0.787
H12 -0.650 2.136 3.283 0.299 -0.828 -2.941
H13 -0.722 2.863 1.510 0.729 -2.961 0.810
H14 -1.735 1.455 -0.314 -1.753 1.400 -0.341
H15 -1.090 -0.271 -2.535 -0.609 0.124 -0.632
H16 1.110 -2.368 -2.668 -0.245 -0.105 -0.456

Bond to hydrogen, length, relaxed length, force on H away from its neighbour:
C1–H11 1.117 1.090 -0.770
C1–H12 1.227 1.083 -3.007
C1–H13 1.213 1.091 -2.939
C4–H14 1.025 1.073 2.205
C5–H15 1.052 1.074 0.807
C7–H16 1.061 1.074 0.495

C#CCCC(O)(O)CC(C)=O

Energy above the relaxed shape: 0.529 eV

atom x y z Fx Fy Fz
C1 -2.548 -0.351 2.803 0.001 0.050 -0.105
C2 -2.567 0.151 1.706 -0.002 -0.037 0.091
C3 -2.569 0.752 0.372 -0.026 -0.008 -0.001
C4 -1.182 1.163 -0.127 0.014 0.013 -0.020
C5 -0.219 -0.006 -0.307 0.017 -0.012 0.009
O6 -0.911 -0.997 -1.011 -0.021 0.008 -0.012
O7 0.261 -0.490 0.931 0.009 0.000 0.010
C8 1.044 0.427 -1.054 0.011 0.014 -0.043
C9 2.008 -0.741 -1.131 -0.057 0.074 0.267
C10 3.336 -0.592 -0.455 -0.569 0.506 3.267
O11 1.680 -1.766 -1.699 0.061 -0.006 -0.002
H12 -2.545 -0.788 3.770 -0.001 -0.012 0.022
H13 -3.212 1.633 0.392 0.006 -0.004 0.001
H14 -3.004 0.043 -0.332 0.007 0.008 0.005
H15 -1.307 1.650 -1.095 0.001 -0.003 0.000
H16 -0.726 1.879 0.557 -0.001 -0.001 0.004
H17 -0.252 -1.617 -1.354 0.009 -0.010 0.003
H18 -0.499 -0.720 1.477 -0.023 -0.007 0.008
H19 1.494 1.274 -0.541 0.008 -0.007 0.001
H20 0.769 0.720 -2.067 -0.012 0.003 -0.001
H21 3.120 -0.395 0.821 0.616 -0.592 -3.874
H22 3.855 0.288 -0.838 -0.036 0.029 0.196
H23 3.939 -1.482 -0.604 -0.013 -0.008 0.175

Bond to hydrogen, length, relaxed length, force on H away from its neighbour:
C1–H12 1.061 1.061 0.025
C3–H13 1.091 1.091 -0.007
C3–H14 1.090 1.090 -0.011
C4–H15 1.091 1.091 -0.001
C4–H16 1.090 1.090 0.001
O6–H17 0.968 0.968 0.011
O7–H18 0.964 0.964 0.024
C8–H19 1.088 1.088 -0.002
C8–H20 1.090 1.090 0.005
C10–H21 1.309 1.091 -3.967
C10–H22 1.091 1.091 -0.063
C10–H23 1.085 1.085 -0.025